Conformers, calculated (isolated molecules, atoms numbered as in the SMILES, hydrogens last, machine-learned potential, ±0.4 kJ/mol)

CC(C)(C)c1cc(C#C[C@@H]2OCC[C@H]2O)no1

conformer: shape | energy above the lowest (kJ/mol)
- 1: C1-C2-C5-C6 122°; C13-C14-O15-H34 62° | 0.00
- 2: C1-C2-C5-C6 -123°; C13-C14-O15-H34 63° | 1.72
- 3: C1-C2-C5-C6 119°; C13-C14-O15-H34 -65° | 6.25
- 4: C1-C2-C5-C6 0°; C13-C14-O15-H34 -175° | 6.89
- 5: C1-C2-C5-C6 119°; C13-C14-O15-H34 175° | 7.50

CC(C)(C)c1cc(C#CNS(=O)(=O)C2CC2)ncn1

- 1: C1-C2-C5-C6 121°; C9-N10-S11-O12 -172°; N10-S11-C14-C15 -81° | 0.00
- 2: C1-C2-C5-C6 1°; C9-N10-S11-O12 -170°; N10-S11-C14-C15 -149° | 0.06
- 3: C1-C2-C5-C6 2°; C9-N10-S11-O12 171°; N10-S11-C14-C15 79° | 4.08
- 4: C1-C2-C5-C6 121°; C9-N10-S11-O12 -174°; N10-S11-C14-C15 -81° | 6.65

CC(C)(C)c1cc(C#N)c(OCO)cc1NC(=O)c1ccnnn1

- 1: C1-C2-C5-C6 -2°; C7-C10-O11-C12 175°; C10-O11-C12-O13 73°; O11-C12-O13-H37 66°; C14-C15-N16-C17 15°; hydrogen bond N16-H···N24 2.09 Å | 0.00
- 2: C1-C2-C5-C6 117°; C7-C10-O11-C12 -40°; C10-O11-C12-O13 110°; O11-C12-O13-H37 -85°; C14-C15-N16-C17 6°; hydrogen bond O13-H···N9 2.15 Å; hydrogen bond N16-H···N24 2.08 Å | 6.15
- 3: C1-C2-C5-C6 0°; C7-C10-O11-C12 175°; C10-O11-C12-O13 180°; O11-C12-O13-H37 60°; C14-C15-N16-C17 -1°; hydrogen bond N16-H···N24 2.08 Å | 7.85